Computed proton affinities of COCC1CCC(Cc2ccccc2)C1 (isolated molecules, 298.15 K, from a machine-learned potential, ±0.6 kcal/mol)

ion formed: atom | proton affinity (kcal/mol)
C[OH+]CC1CCC(Cc2ccccc2)C1: O | 200.4